Reaction enthalpies from bond strengths (computed, isolated molecules, 298.15 K, bond dissociation enthalpies in kJ/mol, ±3 kJ/mol)

O=Cc1ccc2ccc(C3CC3)cc2n1 + ClCl -> O=Cc1ccc2ccc(Cl)cc2n1 + ClC1CC1
Broken: C-C in O=Cc1ccc2ccc(C3CC3)cc2n1 475, Cl-Cl in ClCl 242
Formed: C-Cl in O=Cc1ccc2ccc(Cl)cc2n1 404, C-Cl in ClC1CC1 384
ΔH = 717 - 788 = -71 kJ/mol